Conformers (calculated, isolated molecules, atoms numbered as in the SMILES, hydrogens last, ±0.1 kcal/mol)

**CS[C@H]1C[C@H](NN)[C@]1(C#C[C@H]1CCO[C@H]2CSS[C@H]2S1)C(F)(F)F**

| conformer | shape | ΔE (kcal/mol) |
| --- | --- | --- |
| 1 | C1-S2-C3-C4 178°; C4-C5-N6-N7 68°; C5-N6-N7-H33 -33°; C5-C8-C21-F22 75° | 0.00 |
| 2 | C1-S2-C3-C4 179°; C4-C5-N6-N7 -50°; C5-N6-N7-H33 -94°; C5-C8-C21-F22 -176° | 0.04 |
| 3 | C1-S2-C3-C4 178°; C4-C5-N6-N7 -178°; C5-N6-N7-H33 37°; C5-C8-C21-F22 -167° | 0.22 |
| 4 | C1-S2-C3-C4 74°; C4-C5-N6-N7 71°; C5-N6-N7-H33 84°; C5-C8-C21-F22 -163° | 1.22 |
| 5 | C1-S2-C3-C4 74°; C4-C5-N6-N7 172°; C5-N6-N7-H33 -90°; C5-C8-C21-F22 -50° | 1.58 |

**CS[C@H]1C[C@@H](NN)[C@]1(C#C[C@H]1CCO[C@@H]2CSS[C@@H]2S1)C(F)(F)F**

| conformer | shape | ΔE (kcal/mol) |
| --- | --- | --- |
| 1 | C1-S2-C3-C4 178°; C4-C5-N6-N7 178°; C5-N6-N7-H33 147°; C5-C8-C21-F22 -166°; hydrogen bond N7-H···O14 2.25 Å | 0.00 |
| 2 | C1-S2-C3-C4 179°; C4-C5-N6-N7 172°; C5-N6-N7-H33 -29°; C5-C8-C21-F22 -49° | 0.54 |
| 3 | C1-S2-C3-C4 -31°; C4-C5-N6-N7 171°; C5-N6-N7-H33 -35°; C5-C8-C21-F22 72° | 2.49 |
| 4 | C1-S2-C3-C4 76°; C4-C5-N6-N7 173°; C5-N6-N7-H33 -37°; C5-C8-C21-F22 72° | 4.86 |

**O=C(Oc1ccccc1)c1ccnnn1**

| conformer | shape | ΔE (kcal/mol) |
| --- | --- | --- |
| 1 | O1-C2-O3-C4 0°; C2-O3-C4-C5 123°; O1-C2-C10-C11 0° | 0.00 |
| 2 | O1-C2-O3-C4 0°; C2-O3-C4-C5 -68°; O1-C2-C10-C11 -1° | 0.02 |
| 3 | O1-C2-O3-C4 1°; C2-O3-C4-C5 -52°; O1-C2-C10-C11 4° | 0.06 |
| 4 | O1-C2-O3-C4 -1°; C2-O3-C4-C5 -64°; O1-C2-C10-C11 -179° | 1.52 |
| 5 | O1-C2-O3-C4 0°; C2-O3-C4-C5 91°; O1-C2-C10-C11 -179° | 1.63 |

**CP(C)CCC=O**

| conformer | shape | ΔE (kcal/mol) |
| --- | --- | --- |
| 1 | C1-P2-C4-C5 -177°; P2-C4-C5-C6 -178°; C4-C5-C6-O7 1° | 0.00 |
| 2 | C1-P2-C4-C5 -180°; P2-C4-C5-C6 -89°; C4-C5-C6-O7 -7° | 0.76 |
| 3 | C1-P2-C4-C5 83°; P2-C4-C5-C6 79°; C4-C5-C6-O7 12° | 0.97 |
| 4 | C1-P2-C4-C5 176°; P2-C4-C5-C6 -179°; C4-C5-C6-O7 -120° | 1.06 |
| 5 | C1-P2-C4-C5 61°; P2-C4-C5-C6 88°; C4-C5-C6-O7 8° | 1.21 |

**O=[N+]([O-])CNS(=O)(=O)c1ccccc1**

| conformer | shape | ΔE (kcal/mol) |
| --- | --- | --- |
| 1 | O1-N2-C4-N5 -26°; N2-C4-N5-S6 -86°; C4-N5-S6-O7 -178°; N5-S6-C9-C10 -92° | 0.00 |
| 2 | O1-N2-C4-N5 162°; N2-C4-N5-S6 -78°; C4-N5-S6-O7 152°; N5-S6-C9-C10 101° | 2.15 |
| 3 | O1-N2-C4-N5 -159°; N2-C4-N5-S6 77°; C4-N5-S6-O7 -156°; N5-S6-C9-C10 -105° | 2.17 |
| 4 | O1-N2-C4-N5 -20°; N2-C4-N5-S6 167°; C4-N5-S6-O7 49°; N5-S6-C9-C10 -81° | 4.54 |
| 5 | O1-N2-C4-N5 -33°; N2-C4-N5-S6 -168°; C4-N5-S6-O7 -30°; N5-S6-C9-C10 -108° | 4.89 |

**N#Cc1ccc(CC(=O)O/N=C\CCl)cc1**

| conformer | shape | ΔE (kcal/mol) |
| --- | --- | --- |
| 1 | C5-C6-C7-C8 -121°; C6-C7-C8-O9 -100°; C7-C8-O10-N11 3°; C8-O10-N11-C12 -175°; N11-C12-C13-Cl14 179° | 0.00 |
| 2 | C5-C6-C7-C8 -123°; C6-C7-C8-O9 -100°; C7-C8-O10-N11 3°; C8-O10-N11-C12 -177°; N11-C12-C13-Cl14 -177° | 0.01 |